Computed binding of pairs of molecules (gas phase, best geometry found, against the relaxed molecules far apart, from a machine-learned potential, ±0.4 kJ/mol):

{"pair": "COCC(N)=S with acetamide (CC(N)=O)", "energy_gained_on_contact_kj_per_mol": 58}

22
COCC(N)=S and CC(N)=O, energy gained on contact 58 kJ/mol
C 3.4653 0.4566 -1.7449
O 3.0684 -0.8606 -1.4015
C 1.8389 -1.2097 -1.9935
C 0.6329 -0.7056 -1.2182
N 0.8874 -0.3741 0.0325
S -0.8517 -0.6673 -1.9625
H 3.6128 0.5435 -2.8234
H 2.7231 1.1933 -1.4280
H 4.4045 0.6489 -1.2357
H 1.7839 -2.2977 -2.0078
H 1.7674 -0.8492 -3.0208
H 0.1577 -0.0584 0.6773
H 1.8394 -0.4734 0.3502
C -3.1211 0.7995 2.9958
C -2.2386 0.4604 1.8234
N -2.8522 0.1756 0.6645
O -1.0153 0.4477 1.9442
H -2.9540 0.0618 3.7774
H -2.8215 1.7698 3.3841
H -4.1780 0.8210 2.7418
H -3.8508 0.1889 0.5979
H -2.2984 -0.0708 -0.1526